**Vibrations, calculated (gas phase, harmonic)**

C[C@@H]1[C@@H](C)[C@H](N(C)C)C[C@H]1C#N, C10H18N2:

Harmonic vibrations (cm^-1): 46, 74, 108, 122, 190, 204, 223, 241, 246, 266, 275, 304, 342, 366, 395, 437, 458, 487, 524, 546, 574, 645, 801, 841, 882, 920, 950, 993, 1006, 1023, 1055, 1066, 1072, 1108, 1114, 1128, 1134, 1164, 1187, 1197, 1227, 1237, 1271, 1289, 1301, 1311, 1323, 1341, 1359, 1383, 1397, 1404, 1416, 1422, 1445, 1475, 1489, 1497, 1500, 1503, 1505, 1508, 1513, 1516, 1522, 2289, 2910, 2937, 2943, 3011, 3028, 3032, 3036, 3050, 3072, 3090, 3092, 3106, 3108, 3118, 3123, 3136, 3142, 3149
Zero-point energy: 707 kJ/mol
Entropy at 298.15 K (vibrations below 60 cm^-1 counted as 60): 465.2 J/(mol K)
Rotational constants (GHz): 1.391, 0.650, 0.486

C[C@@H]1[C@@H](C#N)CC[C@@H]1[N+](=O)[O-], C7H10N2O2:

Harmonic vibrations (cm^-1): 22, 69, 88, 133, 178, 224, 250, 289, 314, 406, 445, 503, 532, 553, 643, 698, 772, 811, 842, 904, 937, 954, 998, 1032, 1034, 1084, 1095, 1142, 1176, 1215, 1239, 1286, 1290, 1321, 1329, 1340, 1359, 1364, 1396, 1410, 1429, 1483, 1502, 1511, 1515, 1610, 2293, 3039, 3045, 3072, 3083, 3089, 3122, 3129, 3132, 3144, 3151
Zero-point energy: 449 kJ/mol
Entropy at 298.15 K (vibrations below 60 cm^-1 counted as 60): 423.1 J/(mol K)
Rotational constants (GHz): 2.036, 0.821, 0.696

C[C@@H]1[C@H](C#N)CC[C@@H]1[N+](=O)[O-], C7H10N2O2:

Harmonic vibrations (cm^-1): 43, 60, 91, 120, 197, 225, 234, 278, 322, 373, 463, 515, 533, 592, 627, 720, 769, 808, 843, 861, 948, 984, 1005, 1011, 1045, 1056, 1076, 1138, 1168, 1212, 1252, 1283, 1295, 1313, 1317, 1329, 1375, 1379, 1392, 1407, 1434, 1495, 1508, 1514, 1525, 1611, 2293, 3048, 3055, 3085, 3094, 3096, 3113, 3127, 3132, 3134, 3153
Zero-point energy: 449 kJ/mol
Entropy at 298.15 K (vibrations below 60 cm^-1 counted as 60): 424.8 J/(mol K)
Rotational constants (GHz): 2.403, 0.716, 0.642

C[C@H]1[C@H](C#N)CC[C@@H]1[N+](=O)[O-], C7H10N2O2:

Harmonic vibrations (cm^-1): 24, 36, 114, 128, 192, 233, 252, 301, 329, 390, 414, 499, 526, 544, 645, 691, 739, 831, 860, 895, 952, 972, 991, 1023, 1060, 1085, 1102, 1138, 1174, 1211, 1241, 1262, 1305, 1312, 1340, 1351, 1357, 1380, 1398, 1410, 1425, 1482, 1504, 1507, 1510, 1612, 2294, 3036, 3037, 3058, 3070, 3076, 3115, 3128, 3131, 3134, 3146
Zero-point energy: 448 kJ/mol
Entropy at 298.15 K (vibrations below 60 cm^-1 counted as 60): 422.5 J/(mol K)
Rotational constants (GHz): 1.962, 0.759, 0.660